**Computed proton affinities (gas phase, 298.15 K, ±0.4 kcal/mol)**

**O=Cc1ccc(F)cn1**

{"ion_formed": "O=Cc1ccc(F)c[nH+]1", "atom": "N", "proton_affinity_kcal_per_mol": 211.4}
{"ion_formed": "[OH+]=Cc1ccc(F)cn1", "atom": "O", "proton_affinity_kcal_per_mol": 198.0}

**C#CCC(O)=CC(=C)C**

{"ion_formed": "C#CCC([OH2+])=CC(=C)C", "atom": "O", "proton_affinity_kcal_per_mol": 187.9}

**ClN1CCCC1**

{"ion_formed": "Cl[NH+]1CCCC1", "atom": "N", "proton_affinity_kcal_per_mol": 212.3}

**C#CCC1COOC1**

{"ion_formed": "C#CCC1CO[OH+]C1", "atom": "O", "proton_affinity_kcal_per_mol": 190.9}

**CSC=CC(=O)O**

{"ion_formed": "CSC=CC(O)=[OH+]", "atom": "O", "proton_affinity_kcal_per_mol": 204.9}
{"ion_formed": "C[SH+]C=CC(=O)O", "atom": "S", "proton_affinity_kcal_per_mol": 188.7}

**CC(F)S**

{"ion_formed": "CC(F)[SH2+]", "atom": "S", "proton_affinity_kcal_per_mol": 180.6}

**O=C(O)NC1CCC1**

{"ion_formed": "OC(=[OH+])NC1CCC1", "atom": "O", "proton_affinity_kcal_per_mol": 204.5}

**C=CC(O)OC#N**

{"ion_formed": "C=CC([OH2+])OC#N", "atom": "O", "proton_affinity_kcal_per_mol": 167.5}

**O=C=NCC(F)F**

{"ion_formed": "O=C=[NH+]CC(F)F", "atom": "N", "proton_affinity_kcal_per_mol": 179.8}
{"ion_formed": "[OH+]=C=NCC(F)F", "atom": "O", "proton_affinity_kcal_per_mol": 167.8}

**CCc1nsnc1C#N**

{"ion_formed": "CCc1[nH+]snc1C#N", "atom": "N", "proton_affinity_kcal_per_mol": 191.9}
{"ion_formed": "CCc1ns[nH+]c1C#N", "atom": "N", "proton_affinity_kcal_per_mol": 188.9}
{"ion_formed": "CCc1nsnc1C#[NH+]", "atom": "N", "proton_affinity_kcal_per_mol": 185.0}